Distorted molecules, calculated positions (Å) and forces (meV/Å, ±9). Atoms in the order of the SMILES, hydrogens last

O=C(O)C/C=C\C(=O)CCO:

Energy above the relaxed shape: 4128 meV

21
positions, forces
O -3.804 -1.141 1.703 5836 2900 -3250
C -2.610 -0.577 0.876 -13436 -5453 12433
O -2.753 -0.942 -0.242 2235 -350 -7284
C -1.771 0.138 1.684 3889 2747 419
C -0.535 -0.684 1.881 747 78 232
C 0.502 -0.810 1.039 72 -42 -92
C 0.620 -0.134 -0.265 240 -79 170
O -0.358 0.235 -0.907 -316 -20 -7
C 2.015 0.086 -0.789 -59 21 -18
C 2.037 0.760 -2.149 -2 30 -24
O 1.515 2.072 -2.097 -33 -25 22
H -1.944 -0.506 -0.568 721 -184 -2530
H -1.571 0.991 1.036 856 799 359
H -2.138 0.485 2.645 -645 -434 -392
H -0.482 -1.229 2.816 -101 31 -22
H 1.355 -1.403 1.346 -46 -18 -24
H 2.559 0.688 -0.057 5 7 14
H 2.515 -0.885 -0.826 1 -18 8
H 3.065 0.850 -2.493 -5 -8 5
H 1.490 0.151 -2.872 9 -6 0
H 0.569 1.984 -1.953 30 23 -20

CS(=O)(=O)[C@@H](C=O)/C=C/C=O:

Energy above the relaxed shape: 1531 meV

19
positions, forces
C 0.241 1.057 -1.843 1291 1991 -2818
S -0.069 -0.595 -1.637 -3994 -3094 -1409
O -1.570 -0.812 -1.658 4038 713 -18
O 0.786 -1.363 -2.547 -927 981 1182
C 0.456 -0.988 0.006 2888 2790 529
C 2.043 -0.960 -0.083 571 2335 1615
O 2.694 0.039 0.316 -1821 -3160 -1455
C -0.048 -0.009 1.072 6722 -697 -4252
C -1.185 -0.118 1.528 -9732 -2350 2894
C -1.732 0.835 2.471 -2041 3208 3009
O -2.884 0.894 2.987 3042 -1041 -1932
H -0.015 1.303 -2.946 310 -681 1699
H 1.326 1.296 -1.740 -861 -291 218
H -0.391 1.674 -1.255 -441 373 784
H 0.191 -1.977 0.151 -922 -1950 299
H 2.487 -1.905 -0.463 94 699 84
H 0.623 0.794 1.310 238 251 203
H -2.012 -0.916 1.294 2045 1253 25
H -1.044 1.714 2.797 -501 -1327 -657

C=CCCO[SiH2][S@@](C)=O:

Energy above the relaxed shape: 6594 meV

21
positions, forces
C 0.133 -2.405 0.069 -594 -2028 -8411
C -0.049 -1.684 1.088 5941 -7003 2816
C -0.963 -0.806 1.370 -10842 2794 -3212
C -0.377 0.374 1.679 3528 7164 7822
O 0.583 1.111 0.916 -1202 -166 -1021
Si -0.032 2.193 -0.150 1904 2869 731
S -0.653 1.363 -1.973 10004 10710 -5110
C 1.023 0.581 -2.494 3004 -1263 4595
O -1.408 0.305 -1.807 -9836 -12454 2310
H 0.852 -3.101 -0.415 240 267 2089
H -0.484 -2.192 -0.857 -66 148 1152
H 0.604 -2.052 1.866 374 723 939
H -1.635 -0.599 0.343 1369 -624 2175
H -1.817 -0.907 2.136 1598 -730 -789
H -1.058 1.051 2.248 -338 358 -1532
H 0.233 0.275 2.687 -467 -761 -1646
H 1.299 3.234 -0.612 -2267 -1517 798
H -1.374 2.969 0.288 1616 -920 -233
H 1.372 -0.061 -1.418 -1448 1335 -2736
H 1.152 -0.217 -3.243 -1167 709 -123
H 1.989 1.158 -2.462 -1347 385 -616

C=C(C)[C@@H]1C(=O)N[C@H]1C:

Energy above the relaxed shape: 5007 meV

20
positions, forces
C -2.575 -0.161 -0.281 -240 2408 -9438
C -1.473 -0.472 0.184 9796 -115 1120
C -1.191 -0.758 1.556 1415 -1310 5791
C -0.061 -0.346 -0.591 -1397 2865 32
C 0.982 -1.372 -0.388 2691 6487 2708
O 0.949 -2.511 -0.411 11 -6060 -464
N 2.021 -0.424 0.091 -8670 323 -5089
C 0.977 0.853 -0.221 -178 -7553 9294
C 1.506 1.791 -1.025 -3895 -1910 -6442
H -2.582 0.099 -1.462 -626 -572 3021
H -3.348 -0.320 0.255 -5708 -453 3178
H -0.739 -1.800 1.739 -643 1293 -637
H -0.297 -0.079 2.223 -2779 -1442 -2388
H -2.143 -0.768 2.184 1241 256 -595
H -0.276 -0.231 -1.618 -401 -19 -1437
H 2.823 -0.555 0.514 4952 -665 2513
H 0.915 1.153 0.921 -808 28 -2353
H 1.634 1.301 -1.979 499 61 -705
H 2.312 2.189 -0.772 6695 3540 2504
H 0.736 2.427 -1.200 -1955 2837 -609